Distorted molecules, calculated positions (Å) and forces (eV/Å, ±0.009). Atoms in the order of the SMILES, hydrogens last

**C=C[C@@H](O/C=C\c1ccc(OC)cc1)[C@H]1CO1**

Energy above the relaxed shape: 0.549 eV

33
positions, forces
C -0.236 3.297 -1.289 0.179 -1.062 -0.057
C 0.550 3.702 -0.300 0.177 -0.782 0.683
C 1.058 2.818 0.810 0.090 -0.803 -0.487
O 0.623 1.475 0.592 -0.156 -0.597 0.360
C 0.714 0.596 1.678 1.524 4.031 0.568
C 0.305 -0.633 1.667 -1.103 -2.244 -0.747
C -0.367 -1.357 0.555 0.295 -1.405 2.780
C -0.439 -0.961 -0.735 -0.334 0.483 -1.797
C -1.090 -1.718 -1.720 1.056 1.009 0.285
C -1.617 -2.937 -1.416 -0.130 0.349 1.636
O -2.199 -3.586 -2.422 -0.683 -0.928 -0.355
C -2.808 -4.808 -2.079 -1.324 -0.833 -2.133
C -1.584 -3.365 -0.065 0.027 -0.836 -0.736
C -0.929 -2.619 0.892 -0.073 0.672 -0.565
C 2.551 2.860 0.902 -0.093 -1.762 -2.237
C 3.249 3.844 1.631 1.046 2.605 1.209
O 3.143 2.523 2.148 0.064 -0.030 0.268
H -0.537 2.237 -1.408 0.177 0.917 0.269
H -0.513 3.984 -2.053 -0.307 0.370 -0.425
H 0.900 4.710 -0.192 -0.069 0.463 -0.229
H 0.700 3.157 1.755 -0.588 0.388 0.890
H 1.190 1.070 2.576 -0.507 -0.643 -0.911
H 0.436 -1.176 2.599 -0.053 0.035 -0.196
H 0.023 -0.037 -1.008 0.094 0.359 -0.208
H -1.106 -1.373 -2.737 -0.069 0.087 -0.240
H -2.093 -5.548 -1.782 0.545 -0.322 0.361
H -3.599 -4.733 -1.329 0.148 0.305 0.007
H -3.285 -5.201 -3.042 0.619 0.655 1.330
H -1.991 -4.345 0.176 0.089 0.318 0.147
H -0.867 -2.995 1.900 0.013 0.027 0.147
H 3.045 2.381 0.035 -0.254 0.310 0.499
H 4.269 4.199 1.331 -1.084 -0.521 0.307
H 2.636 4.599 2.183 0.686 -0.616 -0.420

**C=C[C@@H](SC)S/C=C/C(F)(F)F**

Energy above the relaxed shape: 0.621 eV

21
positions, forces
C 0.576 -1.845 2.035 0.006 0.018 -0.025
C 1.132 -0.649 1.851 0.012 0.000 -0.011
C 1.629 -0.106 0.546 0.287 0.165 0.041
S 1.620 -1.352 -0.758 0.007 0.020 -0.012
C 2.422 -0.406 -2.058 0.020 -0.022 -0.020
S 0.720 1.429 0.125 -0.978 -1.137 0.005
C -0.901 0.662 -0.013 -0.559 10.351 -1.273
C -1.958 1.551 -0.271 1.695 -2.925 0.599
C -3.320 0.970 -0.400 -0.086 0.169 -0.030
F -3.340 -0.355 -0.234 -0.012 0.004 0.000
F -4.162 1.497 0.503 -0.059 -0.010 0.025
F -3.851 1.227 -1.605 -0.056 -0.008 -0.054
H 0.453 -2.554 1.229 0.001 -0.002 0.003
H 0.231 -2.141 3.014 -0.006 -0.008 0.026
H 1.228 0.040 2.682 -0.001 -0.002 0.001
H 2.650 0.262 0.667 0.044 -0.089 0.026
H 3.431 -0.122 -1.764 -0.015 -0.005 0.002
H 2.474 -1.058 -2.927 0.001 0.004 0.010
H 1.840 0.479 -2.302 -0.008 0.008 0.003
H -0.982 -0.283 0.080 -0.622 -6.415 0.622
H -1.906 2.624 -0.387 0.330 -0.115 0.061

**NC1COOC1**

Energy above the relaxed shape: 0.290 eV

13
positions, forces
N 0.162 0.659 -1.508 1.024 0.196 1.857
C 0.501 -0.113 -0.302 -1.486 0.459 0.008
C -0.504 -1.189 0.163 -1.593 2.145 -0.934
O -1.359 -0.490 1.124 1.054 -0.618 -0.563
O -0.326 0.211 1.887 -0.993 -1.184 1.596
C 0.421 0.799 0.925 1.913 2.640 -0.915
H -0.743 1.050 -1.418 -0.925 0.362 0.017
H 0.218 0.128 -2.326 0.047 -0.926 -1.248
H 1.455 -0.546 -0.437 1.091 -0.382 -0.141
H -0.028 -2.029 0.573 0.414 -1.176 0.780
H -1.188 -1.402 -0.655 0.070 -0.496 0.019
H 1.418 1.048 1.371 -0.728 -0.459 -0.273
H -0.015 1.787 0.648 0.109 -0.561 -0.202